# Geometry of CSCS(=O)(=O)NCS(C)(=O)=O, C4H11NO4S3, computed (gas phase, Å, at the energy minimum)

23
CSCS(=O)(=O)NCS(C)(=O)=O
H -2.72 -0.38 -1.06
H 1.96 -0.03 -1.50
O 2.42 2.64 -1.29
H 0.76 2.03 1.74
H -0.26 -3.08 0.60
S -1.19 -2.21 -1.40
C -0.97 -2.29 0.37
C 1.31 0.36 -0.72
H 1.54 3.55 1.25
H 0.14 2.93 0.33
O -1.17 0.29 0.70
O -0.04 -1.07 2.46
H 1.91 -0.75 0.95
N 1.12 -0.60 0.34
H -1.91 -2.48 0.89
C 1.02 2.66 0.90
O 3.25 1.35 0.68
H 0.35 0.65 -1.14
C -2.78 -1.37 -1.50
H -3.55 -1.96 -1.00
H -3.02 -1.29 -2.55
S -0.32 -0.79 1.09
S 2.17 1.83 -0.14

Rotational constants (GHz): 1.135, 0.383, 0.342